Interaction energies (computed, gas phase, molecules kept rigid in the shapes that they have in contact, zero with the same shapes far apart, from a machine-learned potential, ±0.1 kcal/mol):

Br[C@@H]1C=COC1 and CNC(C)=O, Br···C

| distance (Å) | interaction energy (kcal/mol) |
| --- | --- |
| 3.61 | -4.8 |
| 3.81 | -6.5 |
| 4.01 | -6.9 |
| 4.21 | -6.6 |
| 4.41 | -6.0 |
| 4.71 | -5.0 |
| 5.01 | -4.0 |
| 5.51 | -2.7 |
| 6.01 | -1.8 |
| 7.01 | -0.8 |
| 8.01 | -0.4 |
| 10.01 | -0.2 |

C1CN=NC1 and CC#N, N···C

| distance (Å) | interaction energy (kcal/mol) |
| --- | --- |
| 2.75 | -4.0 |
| 2.95 | -6.2 |
| 3.15 | -6.7 |
| 3.35 | -6.4 |
| 3.55 | -5.7 |
| 3.85 | -4.6 |
| 4.15 | -3.7 |
| 4.65 | -2.5 |
| 5.15 | -1.8 |
| 6.15 | -0.9 |
| 7.15 | -0.6 |
| 9.15 | -0.3 |

CSC(C)=O and N#Cc1ccccc1, S···C

| distance (Å) | interaction energy (kcal/mol) |
| --- | --- |
| 3.50 | -3.5 |
| 3.70 | -5.7 |
| 3.90 | -6.2 |
| 4.10 | -5.9 |
| 4.30 | -5.3 |
| 4.60 | -4.1 |
| 4.90 | -3.2 |
| 5.40 | -2.0 |
| 5.90 | -1.2 |
| 6.90 | -0.5 |
| 7.90 | -0.3 |
| 9.90 | -0.1 |

N and COC=O, N···C

| distance (Å) | interaction energy (kcal/mol) |
| --- | --- |
| 2.80 | -1.3 |
| 3.00 | -3.6 |
| 3.20 | -4.1 |
| 3.40 | -3.9 |
| 3.60 | -3.4 |
| 3.90 | -2.5 |
| 4.20 | -1.9 |
| 4.70 | -1.1 |
| 5.20 | -0.7 |
| 6.20 | -0.3 |
| 7.20 | -0.2 |
| 9.20 | -0.1 |

CC(=O)CS and CC, S···C

| distance (Å) | interaction energy (kcal/mol) |
| --- | --- |
| 3.66 | -1.6 |
| 3.86 | -2.4 |
| 4.06 | -2.6 |
| 4.26 | -2.5 |
| 4.46 | -2.2 |
| 4.76 | -1.7 |
| 5.06 | -1.3 |
| 5.56 | -0.8 |
| 6.06 | -0.5 |
| 7.06 | -0.2 |
| 8.06 | -0.1 |
| 10.06 | 0.0 |

CC#CC(C)=O and Clc1ccccc1, C···Cl

| distance (Å) | interaction energy (kcal/mol) |
| --- | --- |
| 3.16 | -3.5 |
| 3.36 | -5.0 |
| 3.56 | -5.4 |
| 3.76 | -5.2 |
| 3.96 | -4.7 |
| 4.26 | -3.8 |
| 4.56 | -3.0 |
| 5.06 | -1.9 |
| 5.56 | -1.2 |
| 6.56 | -0.6 |
| 7.56 | -0.3 |
| 9.56 | -0.1 |